Bond strengths (computed, gas phase, 298.15 K, machine-learned potential, ±0.5 kcal/mol):

Nc1cc(Br)[nH]n1

bond	radicals formed	bond dissociation enthalpy (kcal/mol)
C-N	amino radical, [NH2] + Brc1c[c]n[nH]1	109.3
C-Br	Nc1c[c][nH]n1 + bromine atom, [Br]	85.8
N-H	[NH]c1cc(Br)[nH]n1 + hydrogen atom, [H]	91.2
C-H	Nc1[c]c(Br)[nH]n1 + hydrogen atom, [H]	121.7
N-H	NC1=N[N]C(Br)=C1 + hydrogen atom, [H]	91.2

Nc1cc(C(F)(F)F)n[nH]1

bond	radicals formed	bond dissociation enthalpy (kcal/mol)
C-N	amino radical, [NH2] + FC(F)(F)c1c[c][nH]n1	109.9
C-C	Nc1c[c]n[nH]1 + F[C](F)F	113.4
C-F	Nc1cc([C](F)F)n[nH]1 + fluorine atom, [F]	121.1
N-H	[NH]c1cc(C(F)(F)F)n[nH]1 + hydrogen atom, [H]	85.8
C-H	Nc1[c]c(C(F)(F)F)n[nH]1 + hydrogen atom, [H]	122.0
N-H	NC1=CC(C(F)(F)F)=N[N]1 + hydrogen atom, [H]	91.5